Computed conformers of N#C[C@H]1COC(=O)[C@@H]1c1ccccc1 (gas phase, atoms numbered as in the SMILES, hydrogens last, from a machine-learned potential, ±0.4 kJ/mol):

conformer: shape | energy above the lowest (kJ/mol)
- 1: C6-C8-C9-C10 -34° | 0.00
- 2: C6-C8-C9-C10 -126° | 3.81
- 3: C6-C8-C9-C10 -22° | 5.71
- 4: C6-C8-C9-C10 -92° | 9.48